**Calculated bond lengths and angles of O=[N+]([O-])NC(=S)NF (gas phase, atoms numbered as in the SMILES, hydrogens last)**

bond: length (Å)
- O1=N2: 1.221
- N2-O3: 1.210
- N2-N4: 1.392
- N4-C5: 1.407
- C5=S6: 1.626
- C5-N7: 1.364
- N7-F8: 1.372

angle: value (degrees)
- O1-N2-O3: 126.8
- O1-N2-N4: 118.3
- O3-N2-N4: 114.8
- N2-N4-C5: 125.6
- N4-C5-S6: 119.2
- N4-C5-N7: 113.6
- S6-C5-N7: 126.8
- C5-N7-F8: 112.9